## Computed proton affinities of CN(C)CC=CCl (isolated molecules, 298.15 K, ±0.019 eV)

| ion formed | atom | proton affinity (eV) |
| --- | --- | --- |
| C[NH+](C)CC=CCl | N | 9.942 |